Tautomeric equilibria (calculated, gas phase, 298.15 K, from a machine-learned potential, ±0.4 kcal/mol)

tautomer A: tautomer B, ΔH (A to B) (kcal/mol), ΔG (A to B) (kcal/mol)
CC(C)CSCC(=O)O: CC(C)CSC=C(O)O, 18.2, 18.3
CC(C)CSC[N+](=O)[O-]: CC(C)CSC=[N+]([O-])O, 10.3, 10.2
CCSCC(=O)O: CCSC=C(O)O, 24.1, 23.8
CCSCC(N)=O: CCSC=C(N)O, 17.2, 17.6
CCSCC(N)=O: CCSCC(=N)O, 12.0, 12.3
CCSCC=O: CCSC=CO, 4.2, 4.6
CCSCNC(C)=O: CCSCN=C(C)O, 12.5, 13.4
CCSCNC(C)=O: C=C(O)NCSCC, 26.1, 26.3
CCSCOC(C)=O: C=C(O)OCSCC, 25.4, 26.3
CCSC[N+](=O)[O-]: CCSC=[N+]([O-])O, 11.7, 11.4
CN(C)CSCC=O: CN(C)CSC=CO, 1.5, 2.4
COC(=O)CSCBr: COC(O)=CSCBr, 25.6, 25.1
COC(=O)CSCCN: COC(O)=CSCCN, 18.5, 18.8
COC(=O)CSCN: COC(O)=CSCN, 19.5, 20.6